Calculated bond strengths (gas phase, 298.15 K, ±0.5 kcal/mol)

CP(C)C[SiH2]CF

| bond | radicals formed | bond dissociation enthalpy (kcal/mol) |
| --- | --- | --- |
| C-P | [CH3] + C[P]C[SiH2]CF | 73.4 |
| C-P | C[P]C + [CH2][SiH2]CF | 73.4 |
| C-Si | [CH2]P(C)C + FC[SiH2] | 85.7 |
| C-Si | CP(C)C[SiH2] + [CH2]F | 84.0 |
| C-F | [CH2][SiH2]CP(C)C + [F] | 104.4 |
| C-H | [CH2]P(C)C[SiH2]CF + [H] | 97.4 |
| C-H | CP(C)[CH][SiH2]CF + [H] | 92.5 |
| Si-H | CP(C)C[SiH]CF + [H] | 92.8 |
| C-H | CP(C)C[SiH2][CH]F + [H] | 95.2 |

Cc1nc(CO)cs1

| bond | radicals formed | bond dissociation enthalpy (kcal/mol) |
| --- | --- | --- |
| C-C | [CH3] + OCc1cs[c]n1 | 104.9 |
| C-C | Cc1n[c]cs1 + [CH2]O | 103.0 |
| C-O | [CH2]c1csc(C)n1 + [OH] | 82.2 |
| C-H | [CH2]c1nc(CO)cs1 + [H] | 88.9 |
| C-H | Cc1nc([CH]O)cs1 + [H] | 81.6 |
| O-H | Cc1nc(C[O])cs1 + [H] | 105.6 |
| C-H | Cc1nc(CO)[c]s1 + [H] | 118.7 |

O=C(O)c1cccc(C(=O)CBr)c1

| bond | radicals formed | bond dissociation enthalpy (kcal/mol) |
| --- | --- | --- |
| C-O | O=[C]c1cccc(C(=O)CBr)c1 + [OH] | 110.0 |
| C-C | O=[C]O + O=C(CBr)c1c[c]ccc1 | 106.7 |
| C-C | O=C(O)c1c[c]ccc1 + O=[C]CBr | 97.2 |
| C-C | O=[C]c1cccc(C(=O)O)c1 + [CH2]Br | 81.7 |
| C-Br | [CH2]C(=O)c1cccc(C(=O)O)c1 + [Br] | 62.4 |
| O-H | [O]C(=O)c1cccc(C(=O)CBr)c1 + [H] | 110.1 |
| C-H | O=C(O)c1[c]ccc(C(=O)CBr)c1 + [H] | 114.1 |
| C-H | O=C(O)c1c[c]cc(C(=O)CBr)c1 + [H] | 113.3 |
| C-H | O=C(CBr)c1[c]ccc(C(=O)O)c1 + [H] | 112.5 |
| C-H | O=C(O)c1cccc(C(=O)[CH]Br)c1 + [H] | 91.6 |
| C-H | O=C(O)c1[c]c(C(=O)CBr)ccc1 + [H] | 113.1 |

OCCSCCCl

| bond | radicals formed | bond dissociation enthalpy (kcal/mol) |
| --- | --- | --- |
| C-O | [OH] + [CH2]CSCCCl | 94.6 |
| C-C | [CH2]O + [CH2]SCCCl | 80.4 |
| C-S | [CH2]CO + [S]CCCl | 75.3 |
| C-S | OCC[S] + [CH2]CCl | 73.2 |
| C-C | [CH2]SCCO + [CH2]Cl | 81.0 |
| C-Cl | [CH2]CSCCO + [Cl] | 83.6 |
| O-H | [O]CCSCCCl + [H] | 107.0 |
| C-H | O[CH]CSCCCl + [H] | 94.5 |
| C-H | OC[CH]SCCCl + [H] | 95.4 |
| C-H | OCCS[CH]CCl + [H] | 91.0 |
| C-H | OCCSC[CH]Cl + [H] | 97.2 |

CCc1nc(Br)co1

| bond | radicals formed | bond dissociation enthalpy (kcal/mol) |
| --- | --- | --- |
| C-C | [CH3] + [CH2]c1nc(Br)co1 | 78.2 |
| C-C | [CH2]C + Brc1co[c]n1 | 113.6 |
| C-Br | CCc1n[c]co1 + [Br] | 85.4 |
| C-H | [CH2]Cc1nc(Br)co1 + [H] | 102.8 |
| C-H | C[CH]c1nc(Br)co1 + [H] | 86.7 |
| C-H | CCc1nc(Br)[c]o1 + [H] | 122.8 |

CSCSC[N+](=O)[O-]

| bond | radicals formed | bond dissociation enthalpy (kcal/mol) |
| --- | --- | --- |
| C-S | [CH3] + O=[N+]([O-])CSC[S] | 75.5 |
| C-S | C[S] + [CH2]SC[N+](=O)[O-] | 69.1 |
| C-S | [CH2]SC + O=[N+]([O-])C[S] | 69.9 |
| C-S | CSC[S] + [CH2][N+](=O)[O-] | 73.4 |
| C-H | [CH2]SCSC[N+](=O)[O-] + [H] | 94.9 |
| C-H | CS[CH]SC[N+](=O)[O-] + [H] | 91.0 |
| C-H | CSCS[CH][N+](=O)[O-] + [H] | 91.9 |
| C-N | [CH2]SCSC + O=[N+][O-] | 53.2 |

NC1COC(=O)C1C(F)(F)F

| bond | radicals formed | bond dissociation enthalpy (kcal/mol) |
| --- | --- | --- |
| C-N | [NH2] + O=C1OC[CH]C1C(F)(F)F | 86.3 |
| C-C | NC1[CH]C(=O)OC1 + F[C](F)F | 92.4 |
| C-F | NC1COC(=O)C1[C](F)F + [F] | 126.5 |
| N-H | [NH]C1COC(=O)C1C(F)(F)F + [H] | 101.8 |
| C-H | N[C]1COC(=O)C1C(F)(F)F + [H] | 91.3 |
| C-H | NC1[CH]OC(=O)C1C(F)(F)F + [H] | 97.9 |
| C-H | NC1COC(=O)[C]1C(F)(F)F + [H] | 97.7 |